## Calculated tautomeric equilibria (isolated molecules, 298.15 K, ±0.4 kcal/mol)

{"tautomer_a": "Sc1cnccc1Cl", "tautomer_b": "S=C1C=NC=CC1Cl", "delta_h_a_to_b_kcal_per_mol": 30.8, "delta_g_a_to_b_kcal_per_mol": 30.8, "b_at_equilibrium": "<1"}